Distorted molecules, calculated positions (Å), relaxed positions (Å), forces (eV/Å, ±0.009) and work on the way back, half of force times distance (eV). Atoms in the order of the SMILES, hydrogens last

# C=C[C@@H](C#N)S/C=C\c1ccc(Cl)cc1

| atom | x (Å) | y (Å) | z (Å) | x0 (Å) | y0 (Å) | z0 (Å) | Fx (eV/Å) | Fy (eV/Å) | Fz (eV/Å) | work (eV) |
| --- | --- | --- | --- | --- | --- | --- | --- | --- | --- | --- |
| C1 | 0.667 | -0.686 | -4.145 | 0.687 | -0.624 | -4.040 | -1.887 | 10.390 | 4.471 | 0.538 |
| C2 | -0.152 | 0.026 | -3.270 | -0.162 | 0.150 | -3.371 | 2.680 | 3.159 | -3.414 | 0.355 |
| C3 | -1.473 | -0.258 | -2.709 | -1.459 | -0.315 | -2.773 | -0.363 | -2.721 | -3.219 | 0.178 |
| C4 | -1.658 | -1.680 | -3.115 | -1.762 | -1.708 | -3.094 | 0.131 | 7.117 | 2.493 | -0.080 |
| N5 | -1.890 | -2.723 | -3.382 | -1.955 | -2.822 | -3.343 | -1.283 | -7.252 | -1.933 | 0.363 |
| S6 | -1.485 | 0.010 | -1.042 | -1.497 | -0.045 | -0.962 | 0.242 | 0.456 | 3.894 | 0.142 |
| C7 | -0.118 | -1.071 | -0.486 | -0.189 | -1.109 | -0.500 | -2.852 | 1.492 | 0.017 | 0.073 |
| C8 | 0.405 | -1.031 | 0.741 | 0.538 | -1.038 | 0.626 | 6.081 | -5.598 | -3.541 | 0.628 |
| C9 | 0.582 | -0.137 | 1.719 | 0.447 | -0.066 | 1.715 | -5.612 | 5.934 | 3.832 | 0.582 |
| C10 | -0.721 | 0.619 | 2.019 | -0.728 | 0.621 | 2.042 | 4.438 | 1.143 | 2.523 | 0.015 |
| C11 | -0.700 | 1.596 | 3.056 | -0.752 | 1.549 | 3.075 | 0.934 | -1.582 | -1.117 | 0.002 |
| C12 | 0.502 | 1.808 | 3.776 | 0.409 | 1.796 | 3.796 | -2.912 | 0.731 | 0.515 | 0.136 |
| Cl13 | 0.434 | 2.868 | 5.145 | 0.386 | 2.953 | 5.081 | 0.079 | 0.172 | -0.056 | 0.007 |
| C14 | 1.613 | 1.093 | 3.548 | 1.585 | 1.114 | 3.510 | 1.041 | 1.217 | 0.700 | -0.015 |
| C15 | 1.638 | 0.227 | 2.529 | 1.592 | 0.186 | 2.481 | 2.112 | -3.951 | -2.807 | 0.100 |
| H16 | 1.543 | -0.265 | -4.477 | 1.611 | -0.218 | -4.423 | 1.662 | 1.087 | -0.727 | 0.062 |
| H17 | 0.549 | -1.574 | -4.223 | 0.478 | -1.670 | -4.226 | -1.579 | -10.899 | -1.477 | 0.581 |
| H18 | 0.062 | 1.139 | -3.199 | 0.060 | 1.193 | -3.184 | 0.117 | -1.415 | 0.167 | -0.037 |
| H19 | -2.348 | 0.292 | -3.160 | -2.284 | 0.304 | -3.130 | 1.149 | -0.164 | 0.379 | 0.041 |
| H20 | -0.151 | -1.918 | -1.108 | 0.012 | -1.904 | -1.205 | 0.800 | -1.061 | -0.550 | 0.084 |
| H21 | 1.437 | -1.810 | 0.749 | 1.316 | -1.783 | 0.730 | -3.075 | 1.463 | -0.002 | 0.206 |
| H22 | -1.633 | 0.478 | 1.554 | -1.649 | 0.408 | 1.519 | -1.471 | -0.711 | -1.135 | 0.057 |
| H23 | -1.604 | 2.092 | 3.337 | -1.662 | 2.071 | 3.328 | -0.227 | 0.339 | 0.087 | 0.003 |
| H24 | 2.486 | 1.328 | 4.110 | 2.475 | 1.308 | 4.089 | 0.555 | -0.150 | 0.346 | -0.005 |
| H25 | 2.569 | -0.362 | 2.287 | 2.505 | -0.349 | 2.257 | -0.758 | 0.805 | 0.553 | 0.021 |

Sum of the work: 4.036 eV. Energy above the relaxed shape: 4.035 eV

# Fc1ccc(-c2nccc(S)n2)cc1

| atom | x (Å) | y (Å) | z (Å) | x0 (Å) | y0 (Å) | z0 (Å) | Fx (eV/Å) | Fy (eV/Å) | Fz (eV/Å) | work (eV) |
| --- | --- | --- | --- | --- | --- | --- | --- | --- | --- | --- |
| F1 | -0.542 | -4.293 | 2.140 | -0.523 | -4.303 | 2.120 | 0.019 | -0.281 | 0.048 | 0.001 |
| C2 | -0.448 | -3.116 | 1.514 | -0.432 | -3.104 | 1.524 | 1.621 | 0.546 | 0.066 | 0.017 |
| C3 | -1.612 | -2.504 | 1.096 | -1.591 | -2.475 | 1.111 | 0.459 | 0.420 | 0.200 | 0.012 |
| C4 | -1.487 | -1.248 | 0.510 | -1.490 | -1.235 | 0.495 | 1.055 | -0.370 | 0.011 | -0.004 |
| C5 | -0.224 | -0.644 | 0.300 | -0.242 | -0.640 | 0.298 | -1.160 | 0.206 | -0.213 | 0.011 |
| C6 | -0.154 | 0.687 | -0.371 | -0.145 | 0.682 | -0.359 | 0.729 | -0.804 | 0.788 | 0.010 |
| N7 | -1.273 | 1.261 | -0.733 | -1.283 | 1.263 | -0.745 | -1.048 | 0.444 | -0.396 | 0.008 |
| C8 | -1.179 | 2.463 | -1.327 | -1.167 | 2.454 | -1.334 | -0.108 | -0.493 | 0.120 | 0.001 |
| C9 | 0.019 | 3.065 | -1.544 | 0.048 | 3.078 | -1.543 | 1.177 | 0.876 | -0.163 | 0.023 |
| C10 | 1.153 | 2.384 | -1.079 | 1.173 | 2.383 | -1.098 | 0.499 | -0.017 | -0.274 | 0.008 |
| S11 | 2.759 | 3.096 | -1.334 | 2.761 | 3.096 | -1.311 | -0.169 | -0.568 | 0.375 | 0.004 |
| N12 | 1.085 | 1.196 | -0.502 | 1.086 | 1.195 | -0.512 | -0.010 | 0.280 | -0.149 | 0.001 |
| C13 | 0.921 | -1.287 | 0.723 | 0.909 | -1.305 | 0.726 | -0.064 | -1.851 | 0.848 | 0.018 |
| C14 | 0.851 | -2.547 | 1.359 | 0.820 | -2.545 | 1.343 | -4.344 | 1.620 | -1.359 | 0.080 |
| H15 | -2.561 | -2.974 | 1.314 | -2.547 | -2.951 | 1.274 | 0.012 | 0.084 | -0.191 | 0.005 |
| H16 | -2.352 | -0.742 | 0.186 | -2.375 | -0.715 | 0.164 | -0.778 | 0.586 | -0.314 | 0.020 |
| H17 | -2.078 | 2.946 | -1.656 | -2.091 | 2.925 | -1.648 | -0.457 | -0.040 | 0.023 | 0.003 |
| H18 | 0.141 | 4.036 | -2.027 | 0.121 | 4.043 | -2.020 | -0.258 | -0.360 | 0.155 | 0.002 |
| H19 | 3.392 | 2.053 | -0.734 | 3.399 | 2.072 | -0.735 | -0.235 | 0.454 | -0.263 | 0.004 |
| H20 | 1.889 | -0.890 | 0.581 | 1.871 | -0.842 | 0.571 | 0.652 | 0.660 | -0.238 | 0.011 |
| H21 | 1.662 | -3.064 | 1.672 | 1.698 | -3.075 | 1.680 | 2.404 | -1.390 | 0.927 | 0.055 |

Sum of the work: 0.289 eV. Energy above the relaxed shape: 0.285 eV